Reaction energies (computed, isolated molecules, 298.15 K, machine-learned potential, ±3 kJ/mol)

{"reaction": "CS(=O)CC(O)(C#N)C1CCC1 -> CS(=O)C=C(C#N)C1CCC1 + water (O)", "type": "loss of water", "reaction_enthalpy_kj_per_mol": 58.9, "delta_g_kj_per_mol": 6.9}
{"reaction": "CS(=O)CC(O)(C#N)C1CCC1 + chlorine (ClCl) -> CS(=O)CC(O)(C#N)C1CCC1Cl + hydrogen chloride (Cl)", "type": "chlorination of a saturated carbon", "reaction_enthalpy_kj_per_mol": -136.2, "delta_g_kj_per_mol": -131.9}
{"reaction": "CS(=O)CC(O)(C#N)C1CCC1 + hydrogen ([H][H]) -> CCC(C)C(O)(C#N)CS(C)=O", "type": "opening of the four-membered ring with hydrogen", "reaction_enthalpy_kj_per_mol": -139.9, "delta_g_kj_per_mol": -109.0}
{"reaction": "CS(=O)CC(O)(C#N)C1CCC1 + methane (C) -> acetonitrile (CC#N) + CS(=O)CC(O)C1CCC1", "type": "exchange of groups with methane", "reaction_enthalpy_kj_per_mol": 4.0, "delta_g_kj_per_mol": -2.4}